## Computed conformers (isolated molecules, atoms numbered as in the SMILES, hydrogens last, machine-learned potential, ±0.1 kcal/mol)

### CC(=O)c1ccc2ccc(CN)cc2n1

conformer: shape | relative energy (kcal/mol)
1: C1-C2-C4-C5 -180°; C9-C10-C11-N12 51°; C10-C11-N12-H25 -175° | 0.00
2: C1-C2-C4-C5 179°; C9-C10-C11-N12 -73°; C10-C11-N12-H25 -55° | 0.47
3: C1-C2-C4-C5 -179°; C9-C10-C11-N12 -167°; C10-C11-N12-H25 -173° | 0.52
4: C1-C2-C4-C5 0°; C9-C10-C11-N12 52°; C10-C11-N12-H25 67° | 6.19

### C[C@@H]1CCCN(C#Cc2ncno2)[C@@H](C(=O)O[C@H]2CS[C@@H]3C[C@H]23)C1

1: N6-C14-C15-O16 2°; C14-C15-O17-C18 -179°; C15-O17-C18-C19 77° | 0.00
2: N6-C14-C15-O16 5°; C14-C15-O17-C18 -179°; C15-O17-C18-C19 78° | 0.01
3: N6-C14-C15-O16 179°; C14-C15-O17-C18 179°; C15-O17-C18-C19 170° | 0.27
4: N6-C14-C15-O16 26°; C14-C15-O17-C18 -178°; C15-O17-C18-C19 76° | 1.77
5: N6-C14-C15-O16 24°; C14-C15-O17-C18 -179°; C15-O17-C18-C19 165° | 1.78

### FC(F)(F)Oc1nccc(C(F)(F)F)n1

1: F1-C2-O5-C6 179°; C2-O5-C6-N7 -179°; C9-C10-C11-F12 123° | 0.00
2: F1-C2-O5-C6 62°; C2-O5-C6-N7 0°; C9-C10-C11-F12 119° | 0.10